## Calculated conformers (gas phase, atoms numbered as in the SMILES, hydrogens last, machine-learned potential, ±0.4 kJ/mol)

### O=C(O)c1cccc(Cc2cnccn2)c1

conformer  shape                                                                      energy above the lowest (kJ/mol)
1          O1-C2-O3-H17 0°; O1-C2-C4-C5 179°; C7-C8-C9-C10 71°; C8-C9-C10-C11 95°     0.00
2          O1-C2-O3-H17 0°; O1-C2-C4-C5 179°; C7-C8-C9-C10 -78°; C8-C9-C10-C11 -100°  0.18
3          O1-C2-O3-H17 0°; O1-C2-C4-C5 0°; C7-C8-C9-C10 65°; C8-C9-C10-C11 94°       0.60
4          O1-C2-O3-H17 0°; O1-C2-C4-C5 0°; C7-C8-C9-C10 111°; C8-C9-C10-C11 -92°     1.44
5          O1-C2-O3-H17 0°; O1-C2-C4-C5 179°; C7-C8-C9-C10 109°; C8-C9-C10-C11 -94°   2.01

### O=C(O)c1cccc(N(/C=N\O)C(=O)Nc2ccccc2)n1

conformer  shape                                                                                                                               energy above the lowest (kJ/mol)
1          O1-C2-O3-H23 0°; O1-C2-C4-C5 -172°; C7-C8-N9-C10 -18°; C8-N9-C10-N11 -51°; C10-N11-O12-H28 -175°; hydrogen bond N15-H···N22 1.81 Å  0.00
2          O1-C2-O3-H23 -1°; O1-C2-C4-C5 -4°; C7-C8-N9-C10 17°; C8-N9-C10-N11 52°; C10-N11-O12-H28 175°; hydrogen bond N15-H···N22 1.82 Å      0.31
3          O1-C2-O3-H23 180°; O1-C2-C4-C5 -1°; C7-C8-N9-C10 -154°; C8-N9-C10-N11 54°; C10-N11-O12-H28 -180°; hydrogen bond O3-H···N22 1.98 Å   9.94

### O=C(O)c1cccc(O[C@@H]2CCNC2)n1

conformer  shape                                                                                                                                        energy above the lowest (kJ/mol)
1          O1-C2-O3-H16 -179°; O1-C2-C4-C5 2°; C7-C8-O9-C10 -176°; C8-O9-C10-C11 65°; hydrogen bond O3-H···N13 1.95 Å; hydrogen bond O3-H···N15 2.09 Å  0.00
2          O1-C2-O3-H16 -180°; O1-C2-C4-C5 1°; C7-C8-O9-C10 180°; C8-O9-C10-C11 -75°; hydrogen bond O3-H···N15 1.97 Å                                   1.67
3          O1-C2-O3-H16 -180°; O1-C2-C4-C5 -1°; C7-C8-O9-C10 -180°; C8-O9-C10-C11 -174°; hydrogen bond O3-H···N15 1.97 Å                                3.75
4          O1-C2-O3-H16 180°; O1-C2-C4-C5 0°; C7-C8-O9-C10 -180°; C8-O9-C10-C11 -78°; hydrogen bond O3-H···N15 1.97 Å                                   11.69
5          O1-C2-O3-H16 0°; O1-C2-C4-C5 -2°; C7-C8-O9-C10 180°; C8-O9-C10-C11 -174°                                                                     13.39

### O=C(O)c1cccc(Oc2cc3ccccc3cn2)c1

conformer  shape                                                                      energy above the lowest (kJ/mol)
1          O1-C2-O3-H21 0°; O1-C2-C4-C5 -180°; C7-C8-O9-C10 140°; C8-O9-C10-C11 153°  0.00
2          O1-C2-O3-H21 0°; O1-C2-C4-C5 0°; C7-C8-O9-C10 136°; C8-O9-C10-C11 157°     0.15
3          O1-C2-O3-H21 0°; O1-C2-C4-C5 -1°; C7-C8-O9-C10 -49°; C8-O9-C10-C11 156°    0.65
4          O1-C2-O3-H21 0°; O1-C2-C4-C5 179°; C7-C8-O9-C10 -54°; C8-O9-C10-C11 162°   0.80
5          O1-C2-O3-H21 0°; O1-C2-C4-C5 0°; C7-C8-O9-C10 73°; C8-O9-C10-C11 -171°     1.25

### O=C(O)c1cccc(Oc2ccccc2B(O)O)c1

conformer  shape                                                                                           energy above the lowest (kJ/mol)
1          O1-C2-O3-H20 0°; O1-C2-C4-C5 1°; C7-C8-O9-C10 35°; C8-O9-C10-C11 51°; C14-C15-B16-O17 176°      0.00
2          O1-C2-O3-H20 0°; O1-C2-C4-C5 -180°; C7-C8-O9-C10 41°; C8-O9-C10-C11 44°; C14-C15-B16-O17 -3°    0.05
3          O1-C2-O3-H20 0°; O1-C2-C4-C5 180°; C7-C8-O9-C10 -158°; C8-O9-C10-C11 60°; C14-C15-B16-O17 175°  0.11
4          O1-C2-O3-H20 0°; O1-C2-C4-C5 -180°; C7-C8-O9-C10 9°; C8-O9-C10-C11 -102°; C14-C15-B16-O17 5°    28.35

### O=C(O)c1cccc(SCc2ccncn2)c1

conformer  shape                                                                                          energy above the lowest (kJ/mol)
1          O1-C2-O3-H18 0°; O1-C2-C4-C5 1°; C7-C8-S9-C10 -14°; C8-S9-C10-C11 -62°; S9-C10-C11-C12 -46°    0.00
2          O1-C2-O3-H18 0°; O1-C2-C4-C5 0°; C7-C8-S9-C10 -83°; C8-S9-C10-C11 -53°; S9-C10-C11-C12 -70°    0.72
3          O1-C2-O3-H18 1°; O1-C2-C4-C5 1°; C7-C8-S9-C10 105°; C8-S9-C10-C11 -64°; S9-C10-C11-C12 94°     1.31
4          O1-C2-O3-H18 0°; O1-C2-C4-C5 -177°; C7-C8-S9-C10 111°; C8-S9-C10-C11 -66°; S9-C10-C11-C12 92°  1.38
5          O1-C2-O3-H18 0°; O1-C2-C4-C5 2°; C7-C8-S9-C10 -78°; C8-S9-C10-C11 -65°; S9-C10-C11-C12 92°     1.41